## Calculated reaction enthalpies from bond strengths (gas phase, 298.15 K, bond dissociation enthalpies in kcal/mol, machine-learned potential, ±0.6 kcal/mol)

O=[N+]([O-])CCc1cccc([N+](=O)[O-])c1 + BrBr -> O=[N+]([O-])CCBr + O=[N+]([O-])c1cccc(Br)c1: ΔH -0.4 kcal/mol
  broken: C-C in O=[N+]([O-])CCc1cccc([N+](=O)[O-])c1 104.7, Br-Br in BrBr 46.0
  formed: C-Br in O=[N+]([O-])CCBr 69.7, C-Br in O=[N+]([O-])c1cccc(Br)c1 81.4